## Calculated bond dissociation enthalpy by substituent (gas phase, 298.15 K, ±0.5 kcal/mol)

substituent  molecule              product                        bond dissociation enthalpy (kcal/mol)
amino        NC1CC(=O)N(O)C1       NC1[CH]N(O)C(=O)C1 + [H]       93.1
carboxy      O=C(O)C1CC(=O)N(O)C1  O=C(O)C1[CH]N(O)C(=O)C1 + [H]  93.1
methylthio   CSC1CC(=O)N(O)C1      CSC1[CH]N(O)C(=O)C1 + [H]      91.5
chloro       O=C1CC(Cl)CN1O        O=C1CC(Cl)[CH]N1O + [H]        91.0
ethyl        CCC1CC(=O)N(O)C1      CCC1[CH]N(O)C(=O)C1 + [H]      93.4